**Calculated conformers of CP(C)c1cc(/C=N/O)cc2c(O)cccc12 (gas phase, atoms numbered as in the SMILES, hydrogens last, machine-learned potential, ±0.1 kcal/mol)**

conformer,shape,relative energy (kcal/mol)
1,C1-P2-C4-C5 104°; C5-C6-C7-N8 0°; C7-N8-O9-H26 180°; C11-C12-O13-H28 179°,0.00
2,C1-P2-C4-C5 -46°; C5-C6-C7-N8 1°; C7-N8-O9-H26 -180°; C11-C12-O13-H28 -180°,1.03
3,C1-P2-C4-C5 -3°; C5-C6-C7-N8 -180°; C7-N8-O9-H26 -179°; C11-C12-O13-H28 -180°,1.53
4,C1-P2-C4-C5 104°; C5-C6-C7-N8 1°; C7-N8-O9-H26 -179°; C11-C12-O13-H28 -5°,1.72
5,C1-P2-C4-C5 -51°; C5-C6-C7-N8 179°; C7-N8-O9-H26 180°; C11-C12-O13-H28 180°,2.50